## Calculated electron affinities of radicals (isolated molecules, 298.15 K, machine-learned potential, ±0.018 eV)

radical: anion; electron affinity (eV)
[O]N=CC(F)F: [O-]N=CC(F)F; 2.222